Computed acidities of C#CCC=NCOC (isolated molecules, 298.15 K, machine-learned potential, ±0.5 kcal/mol)

ion formed: atom | deprotonation enthalpy (kcal/mol)
[C-]#CCC=NCOC: C | 374.9